Computed geometry (gas phase, Å, at the energy minimum)

CC(=O)CCC(=O)C[C@H](O)C(N)=O, C8H13NO4:

Rotational constants (GHz): 1.706, 0.392, 0.374

26
CC(=O)CCC(=O)C[C@H](O)C(N)=O C8H13NO4
H 0.567 -0.723 4.485
O -0.937 0.624 -2.688
C -0.617 2.982 -2.753
C 0.087 -0.364 -0.063
H -1.056 -1.026 3.920
H 1.864 1.654 -2.227
C -0.630 -2.046 1.648
H 1.124 -0.745 -1.872
C -0.251 1.573 -2.377
O -1.905 -1.487 1.897
N -0.063 -1.116 3.811
C 1.024 1.394 -1.579
H 0.233 3.495 -3.202
C 1.161 -0.020 -1.059
H -0.885 3.528 -1.847
H 1.025 2.115 -0.761
H -0.724 -3.117 1.833
O -0.557 0.499 0.507
H 2.112 -0.166 -0.541
C 0.430 -1.526 2.625
H -1.460 2.978 -3.437
H 0.761 -2.390 0.039
C -0.151 -1.826 0.222
O 1.616 -1.533 2.342
H -1.855 -0.584 1.554
H -0.915 -2.174 -0.477

CC(=O)CCC(=O)C[C@H](O)C1CC1, C10H16O3:

Rotational constants (GHz): 2.709, 0.252, 0.239

29
CC(=O)CCC(=O)C[C@H](O)C1CC1 C10H16O3
C 0.799 2.100 -0.073
O -0.474 -4.277 1.208
C 2.112 4.117 -1.076
C -0.305 -1.600 0.515
O -1.408 0.512 0.576
C -1.645 -2.237 0.808
H 2.968 4.730 -0.840
H 1.722 0.185 0.355
C 2.089 2.715 -0.550
H -2.343 -2.086 -0.019
H 3.293 2.783 -2.417
C -2.849 -4.455 1.243
H -3.524 -3.916 1.908
C 2.306 2.956 -2.016
C 0.855 0.582 -0.181
H -2.119 -1.755 1.667
O -0.264 2.615 -0.855
H 0.985 0.302 -1.231
H 2.953 2.400 0.020
H -1.065 2.231 -0.482
H 1.484 2.727 -2.676
H -2.671 -5.458 1.617
H 0.159 -2.040 -0.370
C -1.544 -3.717 1.099
H 0.645 2.371 0.978
C -0.388 -0.106 0.329
H 0.398 -1.799 1.327
H -3.336 -4.512 0.269
H 1.165 4.630 -1.132

CC(=O)CCC(=O)C[C@H](O)[C@@H]1CO1, C9H14O4:

Rotational constants (GHz): 1.116, 0.653, 0.537

27
CC(=O)CCC(=O)C[C@H](O)[C@@H]1CO1 C9H14O4
H -2.102 0.133 -0.077
H 1.727 0.954 2.812
C 1.432 -0.974 1.807
C 2.229 0.146 2.297
C -1.204 0.473 -2.016
H -0.673 -0.096 -2.780
H -0.236 -1.474 3.007
C 0.520 2.305 -2.519
H -1.822 -1.966 1.257
H 0.900 3.229 -2.095
H 3.276 -0.007 2.522
H 1.910 -1.940 1.682
H -0.328 -2.905 1.021
O -0.203 1.815 -0.312
H -0.350 0.775 1.315
C -1.701 -0.437 -0.914
H -0.065 2.503 -3.415
H -2.510 -1.078 -1.277
C -0.287 1.558 -1.496
C -0.064 -1.017 2.031
H 1.359 1.670 -2.807
O 0.334 -1.667 -1.106
C -0.766 -1.907 0.990
H -2.036 0.976 -2.516
O 1.894 0.027 0.906
O -0.622 0.270 2.098
C -0.613 -1.366 -0.412

CC(=O)CCC(=O)C[C@H](O)CN, C8H15NO3:

Rotational constants (GHz): 1.376, 0.612, 0.593

27
CC(=O)CCC(=O)C[C@H](O)CN C8H15NO3
C 0.441 1.543 1.385
C 1.633 1.594 -0.875
C 0.546 2.210 -0.001
H 3.667 1.442 -0.813
H 0.794 3.255 0.177
H -0.198 -3.465 -1.196
H 1.393 1.667 1.899
H -1.600 -0.363 2.372
H -1.945 -3.652 -1.199
H 1.752 2.239 -1.744
H -1.919 0.437 0.848
H 2.916 0.672 0.403
C -1.133 -2.993 -1.504
C -1.315 -0.341 1.316
O -1.077 -0.621 -1.417
O 1.020 -0.741 1.071
C 0.139 0.077 1.256
N 2.902 1.516 -0.158
H -1.133 -2.859 -2.580
H -0.347 2.050 1.941
H -0.916 -2.456 1.129
H 1.280 0.622 -1.238
O -0.695 2.210 -0.681
C -1.539 -1.689 0.668
C -1.236 -1.663 -0.813
H -2.576 -2.014 0.781
H -0.852 1.321 -1.026

CC(=O)CCC(=O)C[C@H](O)S(C)(=O)=O, C8H14O5S:

Rotational constants (GHz): 1.464, 0.300, 0.290

28
CC(=O)CCC(=O)C[C@H](O)S(C)(=O)=O C8H14O5S
H 0.693 0.483 -2.460
O -3.226 0.349 1.903
H -2.684 -3.024 1.078
C 2.533 1.283 -1.718
O 0.971 -0.738 -0.165
H -0.774 1.650 -0.753
H -3.434 -2.372 2.572
C -0.061 0.350 1.679
H 0.666 2.361 -0.034
C -0.899 -0.865 2.069
O 3.052 1.665 -0.692
O -0.318 -2.093 1.774
H 0.249 -1.957 0.995
C 0.446 0.279 0.250
H 4.391 0.851 -2.681
O -2.237 -0.558 -0.186
H -1.144 -0.833 3.131
H 0.819 0.376 2.325
H 3.034 1.165 -3.801
H -4.254 -2.162 0.999
S -2.498 -0.687 1.224
C 0.298 1.506 -0.603
H 3.108 -0.357 -2.926
H 0.836 2.227 -2.560
H -0.634 1.261 1.849
C -3.294 -2.235 1.504
C 3.329 0.709 -2.856
C 1.032 1.365 -1.917

CC(=O)N[C@H](O)CC(=O)CN, C6H12N2O3:

Rotational constants (GHz): 2.082, 0.583, 0.534

23
CC(=O)N[C@H](O)CC(=O)CN C6H12N2O3
H -1.365 3.648 1.186
C 0.082 2.809 0.049
H -0.229 2.894 2.043
C -0.553 -3.340 1.091
H -0.594 -4.343 0.674
C 0.341 -2.499 0.222
H 1.025 -1.031 -1.906
H 0.546 1.364 -2.099
H -0.108 -3.409 2.081
C -0.117 0.749 -1.494
O 1.498 -2.814 -0.023
H -1.560 -2.939 1.172
H -0.007 3.470 -0.818
H 1.145 2.566 0.128
C 0.659 -0.477 -1.041
N -0.367 3.492 1.239
N -0.202 -1.365 -0.291
H 2.243 -0.820 -0.041
H -1.039 -0.976 0.117
O 1.749 -0.023 -0.273
H -0.969 0.435 -2.096
O -1.550 1.090 0.372
C -0.628 1.519 -0.293